Enthalpies of homolysis (calculated, gas phase, 298.15 K, from a machine-learned potential, ±0.019 eV):

COC(=O)COCS

| bond | radicals formed | enthalpy of homolysis (eV) |
| --- | --- | --- |
| C-O | methoxy radical, C[O] + O=[C]COCS | 4.325 |
| C-H | [CH2]OC(=O)COCS + hydrogen atom, [H] | 4.323 |
| C-H | COC(=O)CO[CH]S + hydrogen atom, [H] | 4.147 |
| C-C | CO[C]=O + [CH2]OCS | 3.873 |
| C-O | methyl radical, [CH3] + [O]C(=O)COCS | 3.868 |
| C-H | COC(=O)[CH]OCS + hydrogen atom, [H] | 3.865 |
| S-H | COC(=O)COC[S] + hydrogen atom, [H] | 3.777 |
| C-O | COC(=O)C[O] + [CH2]S | 3.574 |
| C-O | [CH2]C(=O)OC + [O]CS | 3.469 |
| C-S | [CH2]OCC(=O)OC + sulfanyl radical, [SH] | 3.209 |

COC(=O)COCc1ccc(C#N)cc1

| bond | radicals formed | enthalpy of homolysis (eV) |
| --- | --- | --- |
| C-C | COC(=O)COCc1cc[c]cc1 + [C]#N | 5.809 |
| C-H | COC(=O)COCc1c[c]c(C#N)cc1 + hydrogen atom, [H] | 4.960 |
| C-H | COC(=O)COCc1[c]cc(C#N)cc1 + hydrogen atom, [H] | 4.918 |
| C-C | [CH2]OCC(=O)OC + N#Cc1cc[c]cc1 | 4.384 |
| C-O | methoxy radical, C[O] + N#Cc1ccc(COC[C]=O)cc1 | 4.331 |
| C-H | [CH2]OC(=O)COCc1ccc(C#N)cc1 + hydrogen atom, [H] | 4.330 |
| C-O | methyl radical, [CH3] + N#Cc1ccc(COCC([O])=O)cc1 | 3.875 |
| C-C | CO[C]=O + [CH2]OCc1ccc(C#N)cc1 | 3.855 |
| C-H | COC(=O)[CH]OCc1ccc(C#N)cc1 + hydrogen atom, [H] | 3.820 |
| C-H | COC(=O)CO[CH]c1ccc(C#N)cc1 + hydrogen atom, [H] | 3.620 |
| C-O | [CH2]C(=O)OC + N#Cc1ccc(C[O])cc1 | 3.467 |
| C-O | COC(=O)C[O] + [CH2]c1ccc(C#N)cc1 | 3.213 |

COC(=O)COCc1ccccc1

| bond | radicals formed | enthalpy of homolysis (eV) |
| --- | --- | --- |
| C-H | COC(=O)COCc1cc[c]cc1 + hydrogen atom, [H] | 4.894 |
| C-H | COC(=O)COCc1[c]cccc1 + hydrogen atom, [H] | 4.893 |
| C-H | COC(=O)COCc1c[c]ccc1 + hydrogen atom, [H] | 4.880 |
| C-C | [CH2]OCC(=O)OC + phenyl radical, [c]1ccccc1 | 4.358 |
| C-H | [CH2]OC(=O)COCc1ccccc1 + hydrogen atom, [H] | 4.313 |
| C-O | methoxy radical, C[O] + O=[C]COCc1ccccc1 | 4.302 |
| C-C | CO[C]=O + [CH2]OCc1ccccc1 | 3.844 |
| C-H | COC(=O)[CH]OCc1ccccc1 + hydrogen atom, [H] | 3.838 |
| C-O | methyl radical, [CH3] + [O]C(=O)COCc1ccccc1 | 3.837 |
| C-H | COC(=O)CO[CH]c1ccccc1 + hydrogen atom, [H] | 3.719 |
| C-O | [CH2]C(=O)OC + [O]Cc1ccccc1 | 3.461 |
| C-O | COC(=O)C[O] + benzyl radical, [CH2]c1ccccc1 | 3.251 |

COC(=O)COCc1ccco1

| bond | radicals formed | enthalpy of homolysis (eV) |
| --- | --- | --- |
| C-H | COC(=O)COCc1c[c]co1 + hydrogen atom, [H] | 5.203 |
| C-H | COC(=O)COCc1[c]cco1 + hydrogen atom, [H] | 5.202 |
| C-H | COC(=O)COCc1cc[c]o1 + hydrogen atom, [H] | 5.189 |
| C-C | [CH2]OCC(=O)OC + [c]1ccco1 | 4.733 |
| C-H | [CH2]OC(=O)COCc1ccco1 + hydrogen atom, [H] | 4.315 |
| C-O | methoxy radical, C[O] + O=[C]COCc1ccco1 | 4.303 |
| C-H | COC(=O)[CH]OCc1ccco1 + hydrogen atom, [H] | 3.856 |
| C-C | CO[C]=O + [CH2]OCc1ccco1 | 3.851 |
| C-O | methyl radical, [CH3] + [O]C(=O)COCc1ccco1 | 3.846 |
| C-H | COC(=O)CO[CH]c1ccco1 + hydrogen atom, [H] | 3.700 |
| C-O | [CH2]C(=O)OC + [O]Cc1ccco1 | 3.496 |
| C-O | COC(=O)C[O] + [CH2]c1ccco1 | 3.086 |

COCB(O)O

| bond | radicals formed | enthalpy of homolysis (eV) |
| --- | --- | --- |
| B-O | COC[B]O + hydroxyl radical, [OH] | 6.629 |
| O-H | COCB([O])O + hydrogen atom, [H] | 5.016 |
| C-B | [CH2]OC + O[B]O | 4.352 |
| C-H | [CH2]OCB(O)O + hydrogen atom, [H] | 4.184 |
| C-H | CO[CH]B(O)O + hydrogen atom, [H] | 3.816 |
| C-O | methyl radical, [CH3] + [O]CB(O)O | 3.547 |
| C-O | methoxy radical, C[O] + [CH2]B(O)O | 3.523 |

COCC#N

| bond | radicals formed | enthalpy of homolysis (eV) |
| --- | --- | --- |
| C-C | [CH2]OC + [C]#N | 4.932 |
| C-H | [CH2]OCC#N + hydrogen atom, [H] | 4.251 |
| C-H | CO[CH]C#N + hydrogen atom, [H] | 3.754 |
| C-O | methyl radical, [CH3] + N#CC[O] | 3.745 |
| C-O | methoxy radical, C[O] + [CH2]C#N | 3.262 |

COCC(=O)O

| bond | radicals formed | enthalpy of homolysis (eV) |
| --- | --- | --- |
| O-H | COCC([O])=O + hydrogen atom, [H] | 4.791 |
| C-O | COC[C]=O + hydroxyl radical, [OH] | 4.691 |
| C-H | [CH2]OCC(=O)O + hydrogen atom, [H] | 4.222 |
| C-H | CO[CH]C(=O)O + hydrogen atom, [H] | 3.788 |
| C-C | [CH2]OC + O=[C]O | 3.764 |
| C-O | methyl radical, [CH3] + [O]CC(=O)O | 3.671 |
| C-O | methoxy radical, C[O] + [CH2]C(=O)O | 3.430 |

COCC(C)C

| bond | radicals formed | enthalpy of homolysis (eV) |
| --- | --- | --- |
| C-H | [CH2]C(C)COC + hydrogen atom, [H] | 4.412 |
| C-H | COC[C](C)C + hydrogen atom, [H] | 4.245 |
| C-H | [CH2]OCC(C)C + hydrogen atom, [H] | 4.167 |
| C-H | CO[CH]C(C)C + hydrogen atom, [H] | 4.138 |
| C-C | C[CH]COC + methyl radical, [CH3] | 3.882 |
| C-O | methoxy radical, C[O] + [CH2]C(C)C | 3.741 |
| C-C | [CH2]OC + isopropyl radical, C[CH]C | 3.699 |
| C-O | methyl radical, [CH3] + CC(C)C[O] | 3.619 |